**Reaction enthalpies from bond strengths (computed, isolated molecules, 298.15 K, bond dissociation enthalpies in kJ/mol, ±2 kJ/mol)**

CC(=O)Oc1cnc(Cl)nc1 + ClCl -> CC(=O)OCl + Clc1cnc(Cl)nc1: ΔH 58 kJ/mol
  broken: O-C in CC(=O)Oc1cnc(Cl)nc1 419, Cl-Cl in ClCl 242
  formed: O-Cl in CC(=O)OCl 197, C-Cl in Clc1cnc(Cl)nc1 406

CN(C)c1cscc1Cc1ccccc1 + [H][H] -> CNC + c1ccc(Cc2ccsc2)cc1: ΔH -37 kJ/mol
  broken: N-C in CN(C)c1cscc1Cc1ccccc1 402, H-H in [H][H] 435
  formed: N-H in CNC 393, C-H in c1ccc(Cc2ccsc2)cc1 481

CN1CCC(C(C)(C)C)CC1 + ClCl -> CN1CCC(C(C)(C)C)CC1Cl + Cl: ΔH -155 kJ/mol
  broken: C-H in CN1CCC(C(C)(C)C)CC1 385, Cl-Cl in ClCl 242
  formed: C-Cl in CN1CCC(C(C)(C)C)CC1Cl 351, H-Cl in Cl 431